Calculated positions (Å) and forces (eV/Å, ±0.009), a distorted molecule. Atoms in the order of the SMILES, hydrogens last

**CC(C)C/N=C/Oc1ccccc1**

Energy above the relaxed shape: 2.24 eV

{"atoms": ["C", "C", "C", "C", "N", "C", "O", "C", "C", "C", "C", "C", "C", "H", "H", "H", "H", "H", "H", "H", "H", "H", "H", "H", "H", "H", "H", "H"],
 "positions": [[1.22, -0.66, 2.42], [-0.15, 0.13, 2.74], [-1.28, -0.8, 2.5], [-0.11, 1.37, 1.92], [-0.28, 1.08, 0.53], [-1.25, 1.43, -0.21], [-1.43, 1.23, -1.42], [-0.43, 0.43, -2.04], [-0.64, -0.88, -2.03], [0.26, -1.65, -2.71], [1.31, -1.07, -3.48], [1.38, 0.32, -3.45], [0.54, 1.11, -2.78], [1.25, -0.93, 1.44], [2.11, -0.03, 2.68], [1.3, -1.62, 3.07], [-0.05, 0.3, 3.82], [-2.22, -0.32, 2.76], [-1.33, -1.2, 1.53], [-1.27, -1.68, 3.26], [0.67, 1.91, 2.17], [-1.15, 1.89, 2.23], [-2.07, 2.07, 0.27], [-1.48, -1.33, -1.47], [0.18, -2.81, -2.68], [2.08, -1.7, -4.04], [2.26, 0.81, -4.06], [0.64, 2.24, -2.79]],
 "forces": [[-0.22, 0.09, 3.81], [3.48, -2.33, 0.59], [-1.01, -1.18, 2.83], [-8.97, -1.71, -0.97], [1.76, -0.78, -1.33], [-0.6, 2.77, 7.45], [-0.01, -1.3, -4.79], [-1.11, 3.95, -0.02], [-1.1, -2.65, 0.81], [1.73, -3.28, -1.58], [-0.42, -1.03, 0.68], [4.59, -0.37, -3.46], [-1.52, 2.11, 1.57], [0.14, -0.62, -2.43], [-0.77, -0.5, -0.26], [-0.21, 1.54, -1.0], [-0.41, 0.59, -0.45], [-0.35, 0.26, -0.38], [-0.02, -0.38, -1.22], [0.35, 1.24, -1.34], [4.27, 3.21, 0.79], [2.09, -0.04, -0.17], [0.74, -0.76, -0.78], [0.87, 0.55, -0.49], [0.07, 2.27, -0.06], [-1.24, 0.93, 0.83], [-1.81, -0.89, 1.19], [-0.31, -1.71, 0.16]]}